# Computed reaction enthalpies from bond strengths (isolated molecules, 298.15 K, bond dissociation enthalpies in kJ/mol, machine-learned potential, ±3 kJ/mol)

CC(=O)Nc1c[nH]c2cc(F)ccc12 + O → CC(=O)O + Nc1c[nH]c2cc(F)ccc12: ΔH 22.1 kJ/mol
  broken: C-N in CC(=O)Nc1c[nH]c2cc(F)ccc12 331.7, O-H in O 496.4
  formed: C-O in CC(=O)O 457.5, N-H in Nc1c[nH]c2cc(F)ccc12 348.5